**Vibrations, calculated (gas phase, harmonic)**

CCC[C@@H](C=O)[S@](C)=O, C6H12O2S

Vibrational wavenumbers, cm⁻¹: 34, 51, 76, 105, 156, 202, 210, 233, 239, 305, 332, 340, 404, 448, 622, 687, 737, 768, 853, 894, 926, 946, 953, 1005, 1056, 1091, 1114, 1137, 1155, 1209, 1259, 1303, 1339, 1350, 1382, 1396, 1419, 1425, 1454, 1472, 1483, 1501, 1511, 1517, 1759, 3001, 3028, 3037, 3048, 3050, 3060, 3086, 3099, 3113, 3120, 3158, 3160
Zero-point energy: 4.762 eV
Entropy at 298.15 K (vibrations below 60 cm^-1 counted as 60): 441.9 J/(mol K)
Rotational constants (GHz): 2.025, 0.884, 0.778

CCC[C@@H](C=O)c1ccc(C#N)cc1, C12H13NO

Vibrational wavenumbers, cm⁻¹: 37, 43, 56, 78, 102, 125, 143, 178, 227, 248, 275, 294, 329, 408, 417, 476, 507, 550, 573, 645, 670, 704, 744, 754, 809, 851, 858, 872, 927, 932, 977, 994, 1006, 1041, 1068, 1076, 1126, 1136, 1160, 1200, 1218, 1223, 1250, 1270, 1307, 1324, 1336, 1351, 1361, 1406, 1417, 1420, 1445, 1488, 1501, 1508, 1517, 1546, 1611, 1658, 1777, 2281, 2928, 3015, 3023, 3037, 3045, 3060, 3090, 3112, 3119, 3180, 3184, 3210, 3210
Zero-point energy: 6.016 eV
Entropy at 298.15 K (vibrations below 60 cm^-1 counted as 60): 495.4 J/(mol K)
Rotational constants (GHz): 1.121, 0.366, 0.315

CN(C)[C@@H](C=O)CCC#N, C7H12N2O

Vibrational wavenumbers, cm⁻¹: 40, 70, 86, 109, 171, 214, 237, 251, 265, 295, 321, 372, 387, 448, 508, 586, 645, 783, 824, 888, 908, 991, 1035, 1068, 1075, 1101, 1124, 1131, 1188, 1205, 1215, 1265, 1320, 1346, 1355, 1378, 1386, 1416, 1450, 1477, 1482, 1489, 1490, 1503, 1514, 1527, 1774, 2294, 2962, 2964, 2969, 3010, 3061, 3075, 3075, 3080, 3114, 3121, 3126, 3129
Zero-point energy: 5.064 eV
Entropy at 298.15 K (vibrations below 60 cm^-1 counted as 60): 437.9 J/(mol K)
Rotational constants (GHz): 1.664, 0.981, 0.736

CN(C)C[C@@H](Br)C=O, C5H10BrNO

Vibrational wavenumbers, cm⁻¹: 42, 84, 99, 135, 223, 252, 259, 274, 324, 370, 390, 455, 560, 713, 871, 905, 989, 1062, 1071, 1090, 1118, 1129, 1183, 1196, 1227, 1299, 1312, 1334, 1402, 1410, 1447, 1474, 1495, 1497, 1506, 1512, 1518, 1784, 2949, 2952, 2956, 2958, 3076, 3083, 3092, 3130, 3134, 3149
Zero-point energy: 4.060 eV
Entropy at 298.15 K (vibrations below 60 cm^-1 counted as 60): 414.9 J/(mol K)
Rotational constants (GHz): 2.135, 0.739, 0.612